Reaction thermochemistry (calculated, isolated molecules, 298.15 K, from a machine-learned potential, ±3 kJ/mol)

reaction: type | reaction enthalpy (kJ/mol)
- COC(=O)c1cccnc1C#N + O (water) ⇌ CO (methanol) + N#Cc1ncccc1C(=O)O: hydrolysis of the C(=O)-O bond | 25
- COC(=O)c1cccnc1C#N + O[N+](=O)[O-] (nitric acid) ⇌ COC(=O)c1ccc([N+](=O)[O-])nc1C#N + O (water): nitration of the aromatic ring with nitric acid | -105
- COC(=O)c1cccnc1C(C)=O + ClCl (chlorine) ⇌ COC(=O)c1cccnc1C(=O)CCl + Cl (hydrogen chloride): chlorination of a saturated carbon | -102
- COC(=O)c1cccnc1C(C)=O + [H][H] (hydrogen) ⇌ COC(=O)c1cccnc1C(C)O: hydrogenation of the C=O bond | -73
- COC(=O)c1cccnc1C(F)(F)F + C (methane) ⇌ COC=O (methyl formate) + Cc1cccnc1C(F)(F)F: exchange of groups with methane | 16
- COC(=O)c1cccnc1C(F)(F)F + O (water) ⇌ CO (methanol) + O=C(O)c1cccnc1C(F)(F)F: hydrolysis of the C(=O)-O bond | 25